**Computed reaction enthalpies from bond strengths (isolated molecules, 298.15 K, bond dissociation enthalpies in kJ/mol, machine-learned potential, ±2 kJ/mol)**

O=[N+]([O-])CS(=O)(=O)NCCl + C (methane) → C[N+](=O)[O-] (nitromethane) + CS(=O)(=O)NCCl: ΔH -17.1 kJ/mol
  broken: N-C in O=[N+]([O-])CS(=O)(=O)NCCl 233.0, C-H in C (methane) 438.0
  formed: N-C in C[N+](=O)[O-] (nitromethane) 253.2, C-H in CS(=O)(=O)NCCl 434.9